Computed vibrations (gas phase, harmonic):

**C=C[C@@]12CC[C@@H]1COCS2, C8H12OS**

Harmonic vibrations (cm^-1): 87, 135, 170, 207, 260, 299, 305, 368, 394, 448, 458, 590, 603, 679, 701, 736, 786, 812, 897, 928, 930, 946, 960, 984, 1017, 1048, 1062, 1092, 1137, 1152, 1174, 1198, 1231, 1256, 1263, 1270, 1300, 1320, 1333, 1346, 1374, 1413, 1456, 1477, 1482, 1497, 1501, 1679, 2985, 3005, 3045, 3060, 3082, 3097, 3123, 3135, 3145, 3145, 3153, 3238
Zero-point energy: 117.2 kcal/mol
Entropy at 298.15 K (vibrations below 60 cm^-1 counted as 60): 391.9 J/(mol K)
Rotational constants (GHz): 1.438, 1.152, 1.078

**C=C[C@@]12CCC[C@@H]1CCS[C@@H](C)C2, C12H20S**

Harmonic vibrations (cm^-1): 68, 80, 98, 121, 187, 217, 240, 250, 262, 297, 328, 345, 369, 392, 415, 436, 478, 545, 573, 599, 669, 678, 709, 731, 825, 868, 881, 891, 916, 922, 930, 941, 965, 992, 1013, 1025, 1033, 1046, 1070, 1074, 1101, 1104, 1131, 1160, 1161, 1212, 1222, 1229, 1242, 1272, 1272, 1312, 1313, 1318, 1330, 1332, 1346, 1358, 1371, 1374, 1394, 1409, 1416, 1456, 1478, 1480, 1495, 1496, 1498, 1499, 1507, 1516, 1683, 3001, 3013, 3022, 3034, 3038, 3042, 3043, 3052, 3062, 3067, 3076, 3090, 3092, 3100, 3105, 3110, 3116, 3124, 3156, 3241
Zero-point energy: 186.6 kcal/mol
Entropy at 298.15 K (vibrations below 60 cm^-1 counted as 60): 464.9 J/(mol K)
Rotational constants (GHz): 0.896, 0.599, 0.529